Geometry, computed (gas phase, Å, at the energy minimum)

34
C11H15F2N5O
N 0.5274 1.0154 1.0815
H -1.1806 3.1180 1.4626
C 0.2954 4.5445 2.1560
H -2.0257 -1.4049 -3.1181
H 2.4127 -2.6032 -1.9373
H -2.1202 0.2714 -1.5311
C -0.8504 -0.4496 0.0101
H -2.4482 -1.8341 0.5324
H -0.4379 0.2404 -1.9865
F -3.0969 0.0460 0.6612
C 1.3701 -1.4076 -0.4996
H -0.3773 5.3716 2.3276
H -1.9857 -2.3599 -1.6387
N 0.1331 -1.4486 0.2901
C -1.4262 -1.6344 -2.2370
N -0.5341 0.9500 0.4445
C -1.2125 -0.3295 -1.4736
H 2.0834 5.5999 2.7713
C -0.1476 3.3303 1.6907
H 0.5982 -4.0647 -2.5705
C 0.3527 -3.2289 -1.9143
C 1.6627 4.6739 2.4057
C 0.8277 2.3443 1.5258
H 1.9216 -3.4966 -0.5024
O -0.2374 -2.2210 -2.7244
N 2.5428 3.6932 2.2298
H 0.3499 -1.4264 1.2765
F -1.7815 -0.8709 2.1390
H 1.3129 -0.6120 -1.2393
N 2.1148 2.5082 1.7965
C -2.0905 -0.8465 0.8156
H -0.3704 -3.5746 -1.1744
C 1.6047 -2.7307 -1.2147
H 2.2131 -1.1627 0.1450
SMILES: FC(F)[C@]1(/N=N/c2cccnn2)CCOCCCN1